Geometry (computed, isolated molecules, Å, at the energy minimum)

31
C9H13ClF3NO3S
H 1.6533 -1.1967 -2.1988
C -0.0481 -1.0495 -0.0373
H 1.8237 1.6662 -1.1948
C 1.6469 0.6010 -1.0312
C 0.2992 0.3983 -0.3567
H 0.9974 0.5080 -4.0540
O -2.5133 -0.5344 3.4887
F -4.4210 -0.2889 2.3711
H 4.2095 1.1473 -5.5672
H -1.3815 -1.9833 1.4235
F -4.3329 -1.4568 4.1792
C -0.6620 -0.0561 2.1069
H -0.4782 0.8294 -0.9855
C -1.8062 0.5409 2.8928
H 3.9633 -0.0697 -2.4971
F -4.2088 0.6927 4.2631
O 4.3499 0.7877 -4.6883
H 0.8320 -1.5550 0.3703
H -2.0615 -0.6017 0.5639
O 0.6383 0.2844 -3.1880
N 3.0508 0.6052 -4.2143
H -2.4597 1.1321 2.2555
C -1.1483 -1.0035 1.0106
C -3.8507 -0.3882 3.5776
C 1.7199 -0.1152 -2.3766
C 3.0418 0.1425 -3.0322
S 0.2761 1.2603 1.2601
H -0.3659 -1.5824 -0.9340
Cl -1.1980 1.6317 4.1635
H 2.4395 0.2271 -0.3778
H -0.0056 -0.5733 2.8071

Structure: O/N=C/[C@H](O)C[C@H]1CC[C@H]([C@H](Cl)OC(F)(F)F)S1

31
C9H13ClF3NO3S
O -0.1472 2.9751 0.2523
Cl 3.0515 -3.0377 1.4375
C -1.2144 0.9066 -0.3872
F 1.1548 -2.7990 -2.2084
C 1.5037 -3.8363 -1.4461
S -0.9965 -1.6668 0.5390
H -1.5835 0.3721 1.6579
H -2.1095 2.5446 0.6591
H -2.1564 0.5245 -0.7902
C -0.8611 0.1313 0.8743
C -1.9244 3.0681 -1.3716
C 0.5534 0.3303 1.4044
C 1.5783 -2.5699 0.5310
H 1.2478 0.3770 0.5623
H 1.8954 -0.9028 2.6136
H 0.2550 -2.9665 2.1363
H 1.8707 -1.7808 -0.1565
F 2.8254 -3.9610 -1.5458
H 0.2288 -0.8375 3.1788
H 0.6413 1.2722 1.9410
C 0.8571 -0.8708 2.2880
H 0.0039 3.7416 -0.3130
F 0.9364 -4.9235 -1.9274
O 1.0896 -3.6926 -0.1688
H -1.3252 5.2643 -3.2738
H -0.4453 0.7463 -1.1457
C 0.4903 -2.1215 1.4911
N -1.2799 4.0401 -1.8726
C -1.3745 2.4043 -0.1452
H -2.8544 2.7155 -1.8090
O -1.9108 4.5528 -3.0051

Structure: O/N=C/[C@H](O)C[C@@H]1CC[C@H]([C@@H](Cl)OC(F)(F)F)S1

27
C10H11F2NO3
F 0.3283 -1.5868 -3.9500
C -0.1781 0.3407 -1.0039
O -0.8526 0.5287 3.0202
C 0.8807 -0.9464 -2.8814
C -1.0821 0.4438 0.0524
C -1.1157 1.6763 0.9101
C -0.2910 1.5232 2.1986
F 1.9141 -1.7591 -2.5092
H -0.3353 2.4790 2.7319
H 1.7154 1.9498 1.2795
H -2.5108 -2.6253 -0.2129
H 3.2547 -0.7980 2.2945
N 1.6668 0.1719 2.3134
H 2.0390 0.1036 -3.9349
O 1.3663 0.2587 -3.2640
C -1.8543 -1.7966 -0.4359
H -0.1890 -0.1621 3.1272
H 0.4773 1.1670 -1.2414
H -0.7377 2.5358 0.3525
C -1.9189 -0.6364 0.3280
H -0.9005 -2.7890 -2.0882
H -2.6171 -0.5656 1.1502
C 1.1461 1.2456 1.8806
H -2.1383 1.9025 1.2117
C -0.1156 -0.8181 -1.7672
C -0.9518 -1.8936 -1.4861
O 3.0002 0.0501 1.9244

Structure: O/N=C/[C@H](O)Cc1cccc(C(O)(F)F)c1

30
C13H12BrNO3
C 0.8305 2.8368 0.3669
O 3.1516 -2.2306 -1.3232
H 1.8143 3.0068 0.7817
H 3.6558 -2.9717 -1.6651
H -3.7603 -3.8878 0.9868
C -1.6812 2.3932 -0.7323
C 0.1380 3.8812 -0.2337
C -1.5531 0.0313 -0.0901
H 0.3670 -0.2197 1.6182
H 2.2777 -1.8254 1.7256
H 1.0512 -0.7708 -0.7296
N 3.0614 -2.5352 0.0516
C -0.9843 1.3414 -0.1288
H -1.6612 4.4700 -1.2523
C -1.9781 -1.0995 -0.0426
C -3.6948 -2.9107 0.5283
O 2.7581 0.3940 -0.5771
C -2.3946 -2.4700 0.0264
C 1.7687 -0.4257 0.0230
C -1.1208 3.6604 -0.7836
C 1.0477 0.4246 1.0586
H 0.5818 4.8658 -0.2761
H 1.7925 0.8173 1.7526
H -2.6562 2.2030 -1.1574
O -3.3639 -2.9213 -0.8746
C 2.3857 -1.6437 0.6632
Br -0.8897 -3.6573 0.2763
H 3.1960 -0.1471 -1.2408
H -4.4257 -2.1669 0.8154
C 0.2861 1.5577 0.4330

Structure: O/N=C\[C@H](O)Cc1ccccc1C#C[C@@]1(Br)CO1

17
C5H6N4O2
C 0.1920 2.4600 1.5832
H -1.4461 -1.6950 -0.3019
C -0.4310 -1.5347 -0.6478
H 1.6858 -1.0157 -1.4013
H 0.6849 -4.2665 -0.3479
N -1.9791 1.7882 1.2649
H 1.7035 1.5155 0.3421
C 0.6632 1.5994 0.6124
N 0.4402 -2.4559 -0.6970
H 0.8460 3.1131 2.1434
O 1.3509 -0.1117 -1.4449
O -0.0668 -3.6758 -0.2612
N -1.5999 0.9466 0.3197
C -0.0055 -0.1639 -1.0976
C -0.3088 0.8399 -0.0076
H -0.6252 0.1102 -1.9587
N -1.1041 2.5463 1.9002

Structure: O/N=C/[C@H](O)c1ccnnn1